## Geometry (computed, gas phase, Å, at the energy minimum)

27
C9H13BO4
C 0.27 -1.55 0.31
C 0.20 1.15 2.16
H 1.04 0.48 2.38
H -0.39 -1.58 -4.64
H 1.30 -3.05 -0.83
H 1.16 -2.27 -5.17
O 0.62 2.17 1.25
H 0.82 1.75 0.41
O -0.22 3.25 3.56
H -0.54 0.09 -3.09
O -0.70 1.16 4.53
B -0.26 1.90 3.48
O 0.94 -2.20 -3.17
H -1.35 1.10 -1.01
H 1.11 -0.62 -4.50
H -1.22 -0.45 2.30
H 0.49 -2.01 1.27
H -0.96 1.71 5.28
H -1.79 0.93 1.37
C 0.73 -2.13 -0.85
C -0.30 -0.38 -2.14
C 0.44 -1.55 -2.09
C 0.68 -1.62 -4.44
C -0.49 -0.37 0.28
C -0.93 0.30 1.56
H 0.12 3.60 2.73
C -0.76 0.19 -0.96

Structure: COc1ccc(C[C@@H](O)B(O)O)cc1